# Calculated proton affinities (gas phase, 298.15 K, from a machine-learned potential, ±0.02 eV)

## CN(C)C1C=C(C2CO2)C1

| ion formed | atom | proton affinity (eV) |
| --- | --- | --- |
| C[NH+](C)C1C=C(C2CO2)C1 | N | 10.004 |

## COC(=O)C1=CC(c2ccc(C(F)(F)F)cc2)C1

| ion formed | atom | proton affinity (eV) |
| --- | --- | --- |
| COC(=[OH+])C1=CC(c2ccc(C(F)(F)F)cc2)C1 | O | 8.688 |
| C[OH+]C(=O)C1=CC(c2ccc(C(F)(F)F)cc2)C1 | O | 7.790 |

## COC(=O)C1=CCC1

| ion formed | atom | proton affinity (eV) |
| --- | --- | --- |
| COC(=[OH+])C1=CCC1 | O | 8.805 |
| C[OH+]C(=O)C1=CCC1 | O | 7.907 |

## COC(=O)C1C=C(Oc2ccccc2)C1

| ion formed | atom | proton affinity (eV) |
| --- | --- | --- |
| COC(=[OH+])C1C=C(Oc2ccccc2)C1 | O | 9.038 |
| COC(=O)C1C=C([OH+]c2ccccc2)C1 | O | 8.025 |